Calculated forces (±0.009 eV/Å), one bond to hydrogen stretched or pressed. Atoms in the order of the SMILES, hydrogens last

molecule,bond,relaxed length (Å),length (Å),"force on H, away from its neighbour (eV/Å)",energy above the relaxed shape (eV)
CC(=O)O[C@@H](N)CCCl,C1–H12,1.089,1.415,-4.544,1.002
CN(C)CSSCC(=O)O,C4–H18,1.088,1.415,-4.447,0.991